# Conformers (computed, gas phase, atoms numbered as in the SMILES, hydrogens last, ±0.004 eV)

## c1cnc(/N=N/[C@@H]2SC[C@@H]3OCC[C@H]3S2)nc1

| conformer | shape | relative energy (eV) |
| --- | --- | --- |
| 1 | N3-C4-N5-N6 45°; N5-N6-C7-S8 -119°; N6 on C7 axial; O11 on C10 equatorial; C13 on C14 equatorial | 0.000 |
| 2 | N3-C4-N5-N6 136°; N5-N6-C7-S8 -113°; N6 on C7 axial; O11 on C10 equatorial; C13 on C14 equatorial | 0.001 |
| 3 | N3-C4-N5-N6 -129°; N5-N6-C7-S8 30°; N6 on C7 axial; O11 on C10 equatorial; C13 on C14 equatorial | 0.020 |
| 4 | N3-C4-N5-N6 -53°; N5-N6-C7-S8 -137° | 0.343 |

## c1cnc(/N=N/[C@@H]2SC[C@H]3OCC[C@@H]3S2)nc1

| conformer | shape | relative energy (eV) |
| --- | --- | --- |
| 1 | N3-C4-N5-N6 -49°; N5-N6-C7-S8 -119° | 0.000 |
| 2 | N3-C4-N5-N6 138°; N5-N6-C7-S8 -118° | 0.003 |
| 3 | N3-C4-N5-N6 47°; N5-N6-C7-S8 -123° | 0.006 |
| 4 | N3-C4-N5-N6 -134°; N5-N6-C7-S8 -124°; N6 on C7 equatorial; O11 on C10 equatorial; C13 on C14 equatorial | 0.041 |
| 5 | N3-C4-N5-N6 -54°; N5-N6-C7-S8 -123°; N6 on C7 equatorial; O11 on C10 equatorial; C13 on C14 equatorial | 0.043 |

## COC(=O)c1ccnc(Cl)c1

| conformer | shape | relative energy (eV) |
| --- | --- | --- |
| 1 | C1-O2-C3-O4 0°; O2-C3-C5-C6 179° | 0.000 |
| 2 | C1-O2-C3-O4 0°; O2-C3-C5-C6 0° | 0.006 |

17
COC(=O)c1ccnc(Cl)c1 conformer 1, 0.000 eV
C 0.12 -2.48 -2.07
O -0.27 -1.31 -1.32
C 0.61 -0.94 -0.39
O 1.65 -1.51 -0.18
C 0.17 0.28 0.35
C 0.98 0.78 1.37
C 0.56 1.90 2.05
N -0.59 2.54 1.80
C -1.34 2.04 0.83
Cl -2.83 2.87 0.50
C -1.03 0.92 0.07
H 0.24 -3.32 -1.40
H -0.69 -2.65 -2.76
H 1.05 -2.29 -2.59
H 1.92 0.29 1.60
H 1.16 2.32 2.85
H -1.69 0.57 -0.70

17
COC(=O)c1ccnc(Cl)c1 conformer 2, 0.006 eV
C 2.62 1.11 -1.55
O 1.34 0.56 -1.25
C 1.07 0.47 0.06
O 1.83 0.82 0.92
C -0.28 -0.12 0.32
C -1.14 -0.52 -0.71
C -2.37 -1.05 -0.35
N -2.78 -1.19 0.91
C -1.95 -0.81 1.86
Cl -2.48 -1.00 3.49
C -0.69 -0.26 1.63
H 3.41 0.51 -1.11
H 2.69 2.13 -1.17
H 2.69 1.10 -2.64
H -0.85 -0.42 -1.74
H -3.07 -1.37 -1.11
H -0.04 0.04 2.45

## C[C@@H](Br)Oc1ccc(/C=N/O)nc1

| conformer | shape | relative energy (eV) |
| --- | --- | --- |
| 1 | C1-C2-O4-C5 164°; C2-O4-C5-C6 6°; C7-C8-C9-N10 -2°; C9-N10-O11-H21 180° | 0.000 |
| 2 | C1-C2-O4-C5 164°; C2-O4-C5-C6 -175°; C7-C8-C9-N10 2°; C9-N10-O11-H21 -180° | 0.006 |
| 3 | C1-C2-O4-C5 -46°; C2-O4-C5-C6 -35°; C7-C8-C9-N10 1°; C9-N10-O11-H21 -180° | 0.137 |
| 4 | C1-C2-O4-C5 164°; C2-O4-C5-C6 7°; C7-C8-C9-N10 -178°; C9-N10-O11-H21 -180° | 0.148 |

## CC(=O)COC(=O)NCC(=O)O

| conformer | shape | relative energy (eV) |
| --- | --- | --- |
| 1 | C1-C2-C4-O5 171°; C2-C4-O5-C6 -71°; C4-O5-C6-O7 -9°; O5-C6-N8-C9 -175°; C6-N8-C9-C10 172° | 0.000 |
| 2 | C1-C2-C4-O5 -2°; C2-C4-O5-C6 82°; C4-O5-C6-O7 -2°; O5-C6-N8-C9 -166°; C6-N8-C9-C10 76° | 0.020 |
| 3 | C1-C2-C4-O5 170°; C2-C4-O5-C6 -72°; C4-O5-C6-O7 -11°; O5-C6-N8-C9 -15°; C6-N8-C9-C10 -167° | 0.051 |
| 4 | C1-C2-C4-O5 7°; C2-C4-O5-C6 79°; C4-O5-C6-O7 -3°; O5-C6-N8-C9 14°; C6-N8-C9-C10 69° | 0.064 |

## C#CC1=C[C@@H](OC)C1

| conformer | shape | relative energy (eV) |
| --- | --- | --- |
| 1 | C4-C5-O6-C7 177° | 0.000 |
| 2 | C4-C5-O6-C7 42° | 0.035 |

16
C#CC1=C[C@@H](OC)C1 conformer 1, 0.000 eV
C 3.90 0.10 -0.82
C 2.77 0.09 -0.42
C 1.42 0.05 0.00
C 0.77 0.46 1.11
C -0.55 -0.11 0.67
O -1.58 0.83 0.56
C -2.77 0.24 0.07
C 0.18 -0.53 -0.66
H 4.91 0.11 -1.17
H 1.07 0.98 2.00
H -0.89 -0.98 1.25
H -2.62 -0.19 -0.92
H -3.13 -0.54 0.75
H -3.51 1.03 0.00
H 0.21 -1.59 -0.90
H -0.17 0.05 -1.52

16
C#CC1=C[C@@H](OC)C1 conformer 2, 0.035 eV
C 1.08 -0.45 3.45
C 0.77 -0.12 2.33
C 0.36 0.27 1.03
C 1.01 0.60 -0.10
C -0.27 0.99 -0.83
O -0.58 0.40 -2.06
C -0.33 -0.99 -2.13
C -1.03 0.52 0.46
H 1.37 -0.75 4.43
H 2.06 0.64 -0.36
H -0.36 2.06 -0.99
H -0.67 -1.31 -3.11
H 0.73 -1.21 -2.02
H -0.88 -1.54 -1.37
H -1.62 1.28 0.96
H -1.63 -0.38 0.31